Relaxed molecules, calculated positions (Å). Atoms in no particular order

H1: at (0.397, -0.269, 2.886)
H2: at (1.089, -0.346, -2.095)
H3: at (-0.099, 0.939, -1.807)
H4: at (1.604, 1.354, -0.243)
H5: at (-0.640, 1.750, 1.826)
C6: at (0.053, -0.138, -1.825)
O7: at (-0.730, -1.852, -0.385)
Cl8: at (-2.521, -0.185, -2.715)
H9: at (1.836, 1.207, 1.494)
H10: at (2.313, -0.118, 0.434)
H11: at (-0.865, 1.857, 0.083)
C12: at (-0.835, -0.756, -2.864)
C13: at (0.169, 0.053, 0.774)
H14: at (0.857, -1.666, 1.900)
C15: at (1.562, 0.657, 0.593)
C16: at (0.141, -0.850, 2.000)
C17: at (-0.869, 1.172, 0.931)
H18: at (-1.872, 0.760, 1.035)
O19: at (-0.522, -1.522, -3.708)
C20: at (-0.222, -0.759, -0.454)
H21: at (-0.844, -1.289, 2.140)

SMILES: CC(C)(C)C(=O)CC(=O)Cl

H1: at (-1.073, -0.438, -1.844)
H2: at (2.166, 0.528, -0.228)
C3: at (0.503, -1.633, 0.054)
H4: at (1.046, 1.770, 0.336)
H5: at (1.364, -1.851, -0.578)
H6: at (1.568, 0.485, 1.431)
H7: at (0.611, -0.018, -2.155)
C8: at (1.294, 0.711, 0.399)
H9: at (0.764, -1.895, 1.081)
N10: at (-1.895, 2.571, 0.800)
H11: at (-1.918, -0.559, 0.549)
C12: at (0.127, -0.159, -0.057)
H13: at (-0.320, -2.273, -0.264)
C14: at (-1.552, 1.467, 0.837)
C15: at (-1.089, 0.079, 0.857)
C16: at (-0.239, 0.174, -1.500)
H17: at (-0.838, -0.179, 1.887)
H18: at (-0.517, 1.222, -1.606)

SMILES: CC(C)(C)CC#N

N1: at (-0.830, 0.831, 0.715)
H2: at (-0.407, 0.673, 2.736)
C3: at (-2.686, 2.576, -4.670)
H4: at (2.114, 0.205, 0.020)
H5: at (-0.011, -1.606, 3.260)
H6: at (-0.738, 3.492, -2.288)
C7: at (0.962, -0.568, 1.656)
H8: at (-2.417, -0.005, 1.766)
N9: at (3.833, -5.076, 1.030)
H10: at (3.439, -1.876, -0.269)
H11: at (-2.732, 0.246, 0.054)
C12: at (1.941, -0.650, 0.660)
C13: at (-1.976, -0.055, 0.770)
H14: at (-1.655, 0.605, -1.903)
C15: at (2.448, -2.905, 1.333)
H16: at (-3.381, 2.610, -5.472)
C17: at (-1.884, 2.547, -3.771)
C18: at (-1.463, 1.613, -1.530)
C19: at (1.477, -2.833, 2.331)
O20: at (0.602, 2.136, -0.448)
H21: at (0.781, 1.565, 1.768)
C22: at (0.139, 0.688, 1.792)
C23: at (3.213, -4.107, 1.165)
H24: at (1.305, -3.683, 2.974)
H25: at (0.021, 2.100, -3.009)
H26: at (-1.693, -1.090, 0.570)
C27: at (-0.470, 1.551, -0.385)
C28: at (0.741, -1.665, 2.485)
C29: at (2.680, -1.810, 0.496)
C30: at (-0.935, 2.489, -2.661)
H31: at (-2.419, 2.001, -1.174)

SMILES: C#CCCC(=O)N(C)Cc1ccc(C#N)cc1

O1: at (1.590, -0.332, -1.158)
H2: at (1.813, -3.446, 2.502)
N3: at (0.677, 0.661, -1.496)
C4: at (-1.458, 2.544, -1.728)
H5: at (-0.569, 3.173, -1.732)
H6: at (-2.352, 3.149, -1.626)
S7: at (2.206, -2.201, 0.555)
C8: at (0.028, -0.359, 0.426)
O9: at (-2.211, 1.523, 0.301)
C10: at (-1.387, 1.573, -0.587)
C11: at (1.183, -0.924, -0.016)
C12: at (-0.234, 0.631, -0.555)
H13: at (1.208, -1.790, 2.709)
C14: at (1.266, -2.636, 2.027)
H15: at (-0.561, -0.589, 1.293)
H16: at (0.271, -2.981, 1.758)
H17: at (-1.467, 2.004, -2.674)

SMILES: CSc1cc(C(C)=O)no1

H1: at (0.983, -1.117, 1.039)
H2: at (-0.376, 0.798, 1.934)
H3: at (-0.422, -1.653, 3.771)
O4: at (-2.412, -2.019, 0.147)
H5: at (0.219, 1.281, -4.383)
C6: at (-0.119, -0.635, 3.521)
H7: at (1.450, 0.840, 0.376)
H8: at (-1.736, -0.287, 2.138)
C9: at (1.174, 0.926, -0.665)
C10: at (1.871, 1.813, -1.479)
H11: at (-0.404, -2.176, 1.257)
C12: at (-0.106, -1.149, 1.048)
C13: at (0.122, 0.164, -1.178)
C14: at (1.532, 1.947, -2.818)
H15: at (2.074, 2.634, -3.451)
H16: at (-0.495, 0.028, 4.299)
N17: at (-1.765, -1.163, -0.757)
H18: at (-3.213, -2.241, -0.332)
H19: at (0.970, -0.598, 3.547)
C20: at (-0.212, 0.305, -2.530)
H21: at (2.678, 2.399, -1.063)
H22: at (-1.021, -0.285, -2.932)
C23: at (-0.632, -0.762, -0.302)
C24: at (0.487, 1.187, -3.341)
C25: at (-0.647, -0.236, 2.152)

SMILES: CCC/C(=N\O)c1ccccc1

C1: at (-1.858, 0.364, 0.331)
H2: at (0.787, -1.070, -1.760)
H3: at (-3.511, -2.257, -1.251)
C4: at (-2.140, -0.856, -0.435)
C5: at (1.759, 0.251, 1.887)
C6: at (-3.354, -1.355, -0.683)
H7: at (1.334, -0.587, 2.439)
C8: at (1.241, -1.118, -0.770)
H9: at (-1.300, -1.405, -0.836)
H10: at (2.674, 1.749, -0.936)
Br11: at (-4.972, -0.591, -0.097)
N12: at (-0.715, 0.852, 0.583)
H13: at (-2.744, 0.879, 0.710)
C14: at (1.616, 1.895, -0.712)
Si15: at (0.936, 0.439, 0.229)
H16: at (2.317, -1.246, -0.912)
H17: at (2.829, 0.071, 1.774)
H18: at (1.625, 1.151, 2.487)
H19: at (0.872, -2.010, -0.262)
H20: at (1.511, 2.811, -0.132)
H21: at (1.088, 2.031, -1.656)

SMILES: C[Si](C)(C)/N=C\C=C/Br

H1: at (0.637, 0.158, 1.485)
H2: at (-0.874, -0.697, 1.732)
O3: at (1.826, -1.444, -0.007)
H4: at (2.241, -2.254, -0.303)
O5: at (1.360, 1.194, -0.961)
H6: at (-0.066, -2.293, -0.151)
H7: at (-0.345, 1.233, -2.045)
Cl8: at (-2.385, 2.487, -0.688)
C9: at (-0.775, 0.328, -0.148)
H10: at (0.698, -2.395, 1.444)
C11: at (-1.270, 1.643, 0.429)
H12: at (-0.436, 2.316, 0.610)
H13: at (1.919, 0.495, -0.606)
C14: at (0.148, 0.568, -1.339)
C15: at (-0.113, -0.461, 0.986)
H16: at (-1.825, 1.491, 1.350)
H17: at (0.347, -0.376, -1.851)
H18: at (-1.641, -0.237, -0.508)
C19: at (0.555, -1.756, 0.570)

SMILES: OCC[C@H](CO)CCl

C1: at (-0.649, -0.080, 0.910)
H2: at (3.156, -1.244, 0.491)
C3: at (1.127, -1.819, 0.302)
H4: at (-2.375, -0.079, -1.159)
H5: at (-1.697, -0.160, 1.227)
H6: at (-0.786, -2.278, 0.941)
H7: at (-0.629, 2.546, 0.700)
N8: at (-0.588, 0.720, -0.329)
H9: at (1.262, 0.691, -0.307)
O10: at (2.103, 0.437, 0.130)
O11: at (-0.004, 0.597, 1.954)
H12: at (1.348, -2.881, 0.236)
H13: at (-1.072, 2.628, -1.015)
H14: at (2.523, -1.145, -1.139)
C15: at (-1.161, 2.045, -0.101)
C16: at (-0.101, -1.476, 0.701)
C17: at (2.281, -0.945, -0.088)
H18: at (-1.257, 0.683, -2.303)
H19: at (-2.224, 1.979, 0.170)
H20: at (0.935, 0.621, 1.716)
C21: at (-1.315, 0.063, -1.411)
H22: at (-0.875, -0.906, -1.628)

SMILES: CN(C)[C@H](O)/C=C\CO